Enthalpies of homolysis (calculated, isolated molecules, 298.15 K, from a machine-learned potential, ±2 kJ/mol)

OCC=CC=Cc1ccncc1:

bond	radicals formed	enthalpy of homolysis (kJ/mol)
C-O	hydroxyl radical, [OH] + [CH2]C=CC=Cc1ccncc1	299.2
C-C	[CH2]O + [CH]=CC=Cc1ccncc1	412.8
C-C	[CH]=CCO + [CH]=Cc1ccncc1	492.5
C-C	[CH]=CC=CCO + [c]1ccncc1	492.0
O-H	[O]CC=CC=Cc1ccncc1 + hydrogen atom, [H]	440.4
C-H	O[CH]C=CC=Cc1ccncc1 + hydrogen atom, [H]	305.5
C-H	OC[C]=CC=Cc1ccncc1 + hydrogen atom, [H]	461.4
C-H	OCC=[C]C=Cc1ccncc1 + hydrogen atom, [H]	409.9
C-H	OCC=C[C]=Cc1ccncc1 + hydrogen atom, [H]	430.2
C-H	OCC=CC=[C]c1ccncc1 + hydrogen atom, [H]	444.0
C-H	OCC=CC=Cc1[c]cncc1 + hydrogen atom, [H]	474.5
C-H	OCC=CC=Cc1c[c]ncc1 + hydrogen atom, [H]	449.1

CC(=O)OC=CC1CC1CN:

bond	radicals formed	enthalpy of homolysis (kJ/mol)
C-C	methyl radical, [CH3] + NCC1CC1C=CO[C]=O	404.9
C-O	acetyl radical, C[C]=O + NCC1CC1C=C[O]	297.6
C-O	CC([O])=O + [CH]=CC1CC1CN	424.4
C-C	[CH]=COC(C)=O + NCC1[CH]C1	477.1
C-C	CC(=O)OC=CC1[CH]C1 + [CH2]N	387.0
C-N	[CH2]C1CC1C=COC(C)=O + amino radical, [NH2]	351.4
C-H	[CH2]C(=O)OC=CC1CC1CN + hydrogen atom, [H]	416.9
C-H	CC(=O)O[C]=CC1CC1CN + hydrogen atom, [H]	475.4
C-H	CC(=O)OC=[C]C1CC1CN + hydrogen atom, [H]	459.4
C-H	CC(=O)OC=C[C]1CC1CN + hydrogen atom, [H]	400.6
C-H	CC(=O)OC=CC1[CH]C1CN + hydrogen atom, [H]	461.2
C-H	CC(=O)OC=CC1C[C]1CN + hydrogen atom, [H]	452.5
C-H	CC(=O)OC=CC1CC1[CH]N + hydrogen atom, [H]	388.0
N-H	CC(=O)OC=CC1CC1C[NH] + hydrogen atom, [H]	425.1